# Computed proton affinity by substituent (isolated molecules, 298.15 K, ±0.4 kcal/mol)

| substituent | molecule | product | proton affinity (kcal/mol) |
| --- | --- | --- | --- |
| cyano | N#Cc1csc(F)n1 | N#Cc1csc(F)[nH+]1 | 192.3 |
| nitro | O=[N+]([O-])c1csc(F)n1 | O=[N+]([O-])c1csc(F)[nH+]1 | 192.3 |
| trifluoromethyl | Fc1nc(C(F)(F)F)cs1 | Fc1[nH+]c(C(F)(F)F)cs1 | 195.5 |
| fluoro | Fc1csc(F)n1 | Fc1csc(F)[nH+]1 | 195.7 |
| methylsulfonyl | CS(=O)(=O)c1csc(F)n1 | CS(=O)(=O)c1csc(F)[nH+]1 | 198.8 |
| chloro | Fc1nc(Cl)cs1 | Fc1[nH+]c(Cl)cs1 | 200.1 |
| bromo | Fc1nc(Br)cs1 | Fc1[nH+]c(Br)cs1 | 201.3 |
| formyl | O=Cc1csc(F)n1 | O=Cc1csc(F)[nH+]1 | 201.8 |
| hydroxy | Oc1csc(F)n1 | Oc1csc(F)[nH+]1 | 202.7 |
| carbamoyl | NC(=O)c1csc(F)n1 | NC(=O)c1csc(F)[nH+]1 | 203.7 |
| carboxy | O=C(O)c1csc(F)n1 | O=C(O)c1csc(F)[nH+]1 | 203.9 |
| mercapto | Fc1nc(S)cs1 | Fc1[nH+]c(S)cs1 | 204.6 |
| ethynyl | C#Cc1csc(F)n1 | C#Cc1csc(F)[nH+]1 | 205.5 |
| H | Fc1nccs1 | Fc1[nH+]ccs1 | 205.5 |
| acetyl | CC(=O)c1csc(F)n1 | CC(=O)c1csc(F)[nH+]1 | 205.7 |
| amino | Nc1csc(F)n1 | Nc1csc(F)[nH+]1 | 207.5 |
| vinyl | C=Cc1csc(F)n1 | C=Cc1csc(F)[nH+]1 | 207.5 |
| acetoxy | CC(=O)Oc1csc(F)n1 | CC(=O)Oc1csc(F)[nH+]1 | 207.7 |
| methoxycarbonyl | COC(=O)c1csc(F)n1 | COC(=O)c1csc(F)[nH+]1 | 208.0 |
| methoxy | COc1csc(F)n1 | COc1csc(F)[nH+]1 | 208.4 |
| methylthio | CSc1csc(F)n1 | CSc1csc(F)[nH+]1 | 208.7 |
| methyl | Cc1csc(F)n1 | Cc1csc(F)[nH+]1 | 209.3 |
| ethyl | CCc1csc(F)n1 | CCc1csc(F)[nH+]1 | 210.3 |
| phenyl | Fc1nc(-c2ccccc2)cs1 | Fc1[nH+]c(-c2ccccc2)cs1 | 210.7 |
| hydroxymethyl | OCc1csc(F)n1 | OCc1csc(F)[nH+]1 | 210.9 |
| isopropyl | CC(C)c1csc(F)n1 | CC(C)c1csc(F)[nH+]1 | 211.1 |
| dimethylamino | CN(C)c1csc(F)n1 | CN(C)c1csc(F)[nH+]1 | 211.1 |
| acetamido | CC(=O)Nc1csc(F)n1 | CC(=O)Nc1csc(F)[nH+]1 | 211.4 |
| cyclopropyl | Fc1nc(C2CC2)cs1 | Fc1[nH+]c(C2CC2)cs1 | 211.8 |
| tert-butyl | CC(C)(C)c1csc(F)n1 | CC(C)(C)c1csc(F)[nH+]1 | 212.0 |
| benzyl | Fc1nc(Cc2ccccc2)cs1 | Fc1[nH+]c(Cc2ccccc2)cs1 | 213.5 |
| aminomethyl | NCc1csc(F)n1 | NCc1csc(F)[nH+]1 | 215.1 |